Reaction energies (computed, isolated molecules, 298.15 K, machine-learned potential, ±3 kJ/mol)

| reaction | ΔH (kJ/mol) | Gibbs energy of reaction (kJ/mol) |
| --- | --- | --- |
| CC(=O)NC1CC(C)CO1 + water, O -> acetic acid, CC(=O)O + CC1COC(N)C1 | 11.4 | 6.2 |
| C#CCNC(=O)C(N)OC(C)=O + methane, C -> C#CCNC(=O)C(N)OC=O + ethane, CC | 43.4 | 42.5 |